Calculated positions (Å) and forces (eV/Å, ±0.009), distorted molecules. Atoms in the order of the SMILES, hydrogens last

CP(C)[C@H](C#N)Cc1ccc(F)cc1

Energy above the relaxed shape: 0.537 eV

C1: at (0.047, -1.280, -1.452); force (0.152, 1.487, -0.162)
P2: at (1.464, -1.327, -0.336); force (0.676, -0.154, 0.530)
C3: at (1.644, -3.146, -0.148); force (-2.786, 0.160, -2.160)
C4: at (0.716, -0.981, 1.363); force (-0.252, -0.514, -0.485)
C5: at (-0.575, -1.621, 1.472); force (-5.122, -2.231, 0.520)
N6: at (-1.673, -2.128, 1.554); force (4.643, 2.085, -0.419)
C7: at (0.654, 0.481, 1.722); force (-0.313, 1.394, -0.278)
C8: at (-0.105, 1.326, 0.709); force (0.740, 0.285, -0.349)
C9: at (0.593, 2.081, -0.236); force (1.246, -0.273, -0.140)
C10: at (-0.037, 2.796, -1.241); force (-2.422, -0.509, 0.640)
C11: at (-1.449, 2.761, -1.269); force (1.315, 0.237, 0.261)
F12: at (-2.124, 3.454, -2.197); force (0.144, -0.085, -0.010)
C13: at (-2.147, 2.066, -0.306); force (-2.074, 0.875, -1.689)
C14: at (-1.489, 1.368, 0.631); force (0.357, -2.176, 2.788)
H15: at (-0.800, -1.826, -1.119); force (-0.781, -0.562, 0.347)
H16: at (-0.229, -0.220, -1.599); force (-0.024, -0.466, 0.059)
H17: at (0.370, -1.641, -2.409); force (0.209, -0.317, -0.493)
H18: at (0.658, -3.633, 0.108); force (1.004, 0.425, -0.176)
H19: at (2.371, -3.405, 0.516); force (1.919, -0.610, 2.028)
H20: at (1.967, -3.528, -1.126); force (-0.183, 0.044, 0.173)
H21: at (1.348, -1.483, 2.078); force (0.487, -0.240, 0.193)
H22: at (0.171, 0.631, 2.690); force (0.201, -0.213, 0.082)
H23: at (1.684, 0.857, 1.774); force (-0.242, -0.069, 0.089)
H24: at (1.694, 2.057, -0.251); force (-0.590, 0.049, 0.177)
H25: at (0.451, 3.367, -1.966); force (0.896, 0.650, -0.871)
H26: at (-3.241, 2.045, -0.354); force (0.492, 0.100, 0.034)
H27: at (-2.051, 0.758, 1.374); force (0.308, 0.629, -0.690)

Bond to hydrogen, length, relaxed length, force on H away from its neighbour:
C1–H15 1.061 1.090 1.021
C1–H16 1.105 1.088 -0.449
C1–H17 1.073 1.090 0.609
C3–H18 1.129 1.090 -1.100
C3–H19 1.018 1.089 2.848
C3–H20 1.099 1.089 -0.223
C4–H21 1.078 1.094 0.525
C7–H22 1.092 1.090 -0.045
C7–H23 1.098 1.090 -0.246
C9–H24 1.101 1.082 -0.593
C10–H25 1.044 1.079 1.379
C13–H26 1.095 1.080 -0.495
C14–H27 1.114 1.083 -0.960

COC(=O)[C@@H]1CC[C@H](c2ccncc2)CC1

Energy above the relaxed shape: 2.108 eV

C1: at (2.921, 3.171, -0.915); force (1.010, 0.227, -1.425)
O2: at (1.603, 2.787, -1.251); force (-0.923, -0.462, -0.732)
C3: at (1.441, 1.437, -1.663); force (-2.519, 5.259, 1.592)
O4: at (2.373, 0.766, -1.568); force (2.786, -3.724, -0.515)
C5: at (-0.029, 1.211, -2.022); force (1.057, -0.055, 0.114)
C6: at (-0.996, 1.711, -0.929); force (4.183, -0.424, 2.168)
C7: at (-0.824, 0.829, 0.372); force (3.620, -0.250, -2.008)
C8: at (-1.073, -0.654, 0.040); force (3.467, 0.544, 1.358)
C9: at (-0.918, -1.497, 1.286); force (-5.477, -0.432, -2.268)
C10: at (0.185, -1.711, 1.941); force (5.879, 1.015, 3.139)
C11: at (0.279, -2.436, 3.164); force (-5.197, 0.805, -5.025)
N12: at (-0.798, -3.095, 3.525); force (2.134, -0.999, 3.230)
C13: at (-1.908, -2.957, 2.897); force (-2.367, 0.073, -1.808)
C14: at (-2.065, -2.200, 1.751); force (3.496, 0.367, 1.534)
C15: at (-0.095, -1.138, -1.011); force (1.577, 0.415, -0.928)
C16: at (-0.162, -0.307, -2.296); force (-1.966, 1.547, -0.619)
H17: at (2.902, 4.238, -0.685); force (-0.133, -0.154, -0.286)
H18: at (3.663, 2.956, -1.755); force (-1.068, 0.354, 0.995)
H19: at (3.281, 2.669, -0.049); force (0.182, -0.642, 0.723)
H20: at (-0.213, 1.880, -2.889); force (0.135, -0.779, 0.054)
H21: at (-0.800, 2.776, -0.728); force (-0.283, -0.491, -0.053)
H22: at (-1.916, 1.546, -1.303); force (-3.365, -0.233, -1.114)
H23: at (0.303, 0.892, 0.788); force (-2.493, 0.231, -0.793)
H24: at (-1.498, 1.132, 1.087); force (-1.310, 0.791, 1.843)
H25: at (-2.014, -0.689, -0.345); force (-2.938, -0.583, -0.873)
H26: at (1.105, -1.142, 1.686); force (-0.560, -0.497, -0.166)
H27: at (1.132, -2.563, 3.621); force (4.204, -0.593, 2.570)
H28: at (-2.758, -3.517, 3.253); force (-0.136, -0.143, 0.230)
H29: at (-2.964, -2.139, 1.303); force (-2.815, 0.281, -1.533)
H30: at (0.965, -1.076, -0.642); force (-0.984, -0.089, -0.095)
H31: at (-0.251, -2.168, -1.310); force (-0.206, -0.295, 0.295)
H32: at (0.599, -0.527, -3.048); force (-0.258, -0.570, 0.155)
H33: at (-1.209, -0.369, -2.742); force (1.266, -0.494, 0.240)

Bond to hydrogen, length, relaxed length, force on H away from its neighbour:
C1–H17 1.092 1.083 -0.208
C1–H18 1.141 1.088 -1.493
C1–H19 1.064 1.087 0.953
C5–H20 1.110 1.094 -0.534
C6–H21 1.101 1.088 -0.535
C6–H22 1.007 1.093 3.527
C7–H23 1.203 1.095 -2.598
C7–H24 1.028 1.091 2.373
C8–H25 1.017 1.095 3.068
C10–H26 1.111 1.081 -0.680
C11–H27 0.976 1.083 4.955
C13–H28 1.078 1.083 0.257
C14–H29 1.006 1.082 3.214
C15–H30 1.124 1.090 -0.964
C15–H31 1.084 1.090 0.229
C16–H32 1.092 1.088 -0.172
C16–H33 1.140 1.093 -1.230

Clc1ccc(-c2cccc(/C=C/Br)c2)cc1

Energy above the relaxed shape: 1.586 eV

Cl1: at (-5.645, 0.622, -1.777); force (-1.520, 0.185, -0.189)
C2: at (-4.021, 0.415, -1.374); force (-0.529, -0.137, -1.092)
C3: at (-3.490, 1.121, -0.373); force (2.850, 2.073, 4.561)
C4: at (-2.088, 0.947, 0.037); force (-2.300, -1.406, -3.674)
C5: at (-1.276, 0.106, -0.755); force (-2.398, -0.817, -1.087)
C6: at (0.115, -0.090, -0.441); force (-0.201, -0.272, -0.743)
C7: at (0.985, -0.246, -1.475); force (4.005, 0.011, -0.451)
C8: at (2.424, -0.356, -1.154); force (-0.544, -0.872, -1.460)
C9: at (2.848, -0.397, 0.160); force (0.632, 0.523, -0.329)
C10: at (1.865, -0.228, 1.164); force (3.687, -0.546, 2.331)
C11: at (2.306, -0.202, 2.642); force (-1.918, -0.379, -2.102)
C12: at (3.559, -0.058, 2.985); force (1.141, -0.034, 2.392)
Br13: at (4.027, -0.093, 4.934); force (-0.281, 0.057, -1.612)
C14: at (0.573, -0.147, 0.861); force (-1.749, 0.659, 0.448)
C15: at (-1.859, -0.638, -1.878); force (-4.120, 4.181, 3.134)
C16: at (-3.291, -0.415, -2.170); force (5.275, -1.076, 1.506)
H17: at (-4.066, 1.820, 0.314); force (0.420, -1.026, -1.380)
H18: at (-1.629, 1.531, 0.764); force (0.331, 0.897, 1.337)
H19: at (0.722, -0.202, -2.533); force (-0.183, 0.005, 0.486)
H20: at (3.211, -0.543, -1.965); force (-1.484, 0.500, 1.074)
H21: at (3.954, -0.476, 0.387); force (-1.609, -0.002, -0.218)
H22: at (1.489, -0.356, 3.353); force (0.495, 0.207, -0.046)
H23: at (4.433, 0.045, 2.367); force (-0.040, 0.097, 0.013)
H24: at (-0.130, -0.036, 1.665); force (-0.339, -0.042, 0.231)
H25: at (-1.311, -1.318, -2.388); force (1.514, -1.928, -1.555)
H26: at (-3.702, -1.075, -2.846); force (-1.132, -0.856, -1.573)

Bond to hydrogen, length, relaxed length, force on H away from its neighbour:
C3–H17 1.137 1.080 -1.678
C4–H18 1.039 1.081 1.585
C7–H19 1.091 1.082 -0.427
C8–H20 1.145 1.080 -1.862
C9–H21 1.132 1.080 -1.616
C11–H22 1.094 1.083 -0.429
C12–H23 1.075 1.079 -0.031
C14–H24 1.074 1.083 0.391
C15–H25 1.011 1.081 2.901
C16–H26 1.030 1.080 2.032